# Isomers (computed, isolated molecules, 298.15 K)

## C11H19BN2O3S (±0.03 eV)

| isomer | relative enthalpy (eV) |
| --- | --- |
| CCO[C@H]1CC[C@]2(B(O)O)CSCN[C@@]2(C#N)C1 | 0.490 |
| CC(C)[C@]1(NCc2ncc(B(O)O)s2)CCCO1 | 0.000 |

## C19H29N (±0.04 eV)

| isomer | relative enthalpy (eV) |
| --- | --- |
| C(#C[C@]12C[C@H]3CC[C@H]3C[C@@H]1CCN2)C1CCCCCC1 | 2.793 |
| C[C@H](c1ccc2c(c1)CCCCC2)[C@@H]1CCCCNC1 | 0.373 |
| CC(C)(C)[C@H]1CC[C@H]2C[C@@H](Nc3ccccc3)CC[C@@H]21 | 0.000 |

## C11H17N3O2 (±0.011 eV)

| isomer | relative enthalpy (eV) |
| --- | --- |
| C#C[C@H]1[C@H](NC(C)=O)C[C@H]1N(N)COC=C | 0.172 |
| C#C[C@@H]1[C@H](NC(C)=O)C[C@H]1N(N)COC=C | 0.058 |
| C#C[C@H]1[C@@H](NC(C)=O)C[C@H]1N(N)COC=C | 0.001 |
| C#C[C@H]1[C@H](NC(C)=O)C[C@@H]1N(N)COC=C | 0.000 |

## C10H14O2 (±0.01 eV)

| isomer | relative enthalpy (eV) |
| --- | --- |
| CC(=O)C[C@@H]1C=C[C@@H](CO)C=C1 | 0.043 |
| CC(=O)C[C@@H]1C=C[C@H](CO)C=C1 | 0.000 |

## C9H9BrO (±0.009 eV)

| isomer | relative enthalpy (eV) |
| --- | --- |
| O/C(=C/Br)Cc1ccccc1 | 0.188 |
| O/C(=C\Br)Cc1ccccc1 | 0.000 |

## C10H14N2O (±0.01 eV)

| isomer | relative enthalpy (eV) |
| --- | --- |
| NC[C@H](O)/C=C\c1ccc(N)cc1 | 0.086 |
| NC[C@H](O)/C=C/c1ccc(N)cc1 | 0.000 |

## C13H20N2O7S2 (±0.015 eV)

| isomer | relative enthalpy (eV) |
| --- | --- |
| CO[C@]1([C@](C)(O[C@@H](C)S(C)(=O)=O)c2cnco2)CO[C@H](C(N)=O)S1 | 0.141 |
| CO[C@]1([C@@](C)(O[C@H](C)S(C)(=O)=O)c2cnco2)CO[C@H](C(N)=O)S1 | 0.139 |
| CO[C@]1([C@@](C)(O[C@H](C)S(C)(=O)=O)c2cnco2)CO[C@@H](C(N)=O)S1 | 0.018 |
| CO[C@]1([C@](C)(O[C@@H](C)S(C)(=O)=O)c2cnco2)CO[C@@H](C(N)=O)S1 | 0.000 |

## C2H8OSSi (±0.011 eV)

| isomer | relative enthalpy (eV) |
| --- | --- |
| C[SiH2]OCS | 0.452 |
| CO[SiH2]SC | 0.000 |